# Bond dissociation enthalpies, computed (isolated molecules, 298.15 K, some bonds left out, ±1.9 kJ/mol)

## CC(C)COCF

bond: radicals formed; bond dissociation enthalpy (kJ/mol)
C-O: [CH2]C(C)C + [O]CF; 355
C-C: C[CH]C + [CH2]OCF; 366
C-O: CC(C)C[O] + [CH2]F; 393
C-H: CC(C)[CH]OCF + [H]; 407
C-H: C[C](C)COCF + [H]; 408
C-H: CC(C)CO[CH]F + [H]; 414
C-H: [CH2]C(C)COCF + [H]; 426
C-F: [CH2]OCC(C)C + [F]; 485

## NCc1ccc(O)nn1

C-N: [NH2] + [CH2]c1ccc(O)nn1; 316
C-H: N[CH]c1ccc(O)nn1 + [H]; 325
C-C: [CH2]N + Oc1cc[c]nn1; 397
O-H: NCc1ccc([O])nn1 + [H]; 412
N-H: [NH]Cc1ccc(O)nn1 + [H]; 418
C-H: NCc1[c]cc(O)nn1 + [H]; 468
C-H: NCc1c[c]c(O)nn1 + [H]; 472
C-O: NCc1cc[c]nn1 + [OH]; 483

## CC(C)CCC(C)S

C-S: C[CH]CCC(C)C + [SH]; 309
C-C: [CH2]CC(C)C + C[CH]S; 347
C-C: CC(C)CC[CH]S + [CH3]; 350
C-C: C[CH]C + [CH2]CC(C)S; 364
S-H: CC(C)CCC(C)[S] + [H]; 365
C-C: [CH2]C(C)C + [CH2]C(C)S; 367
C-C: [CH3] + C[CH]CCC(C)S; 368
C-H: C[C](S)CCC(C)C + [H]; 387
C-H: C[C](C)CCC(C)S + [H]; 403
C-H: CC(S)[CH]CC(C)C + [H]; 406
C-H: CC(C)[CH]CC(C)S + [H]; 414
C-H: [CH2]C(S)CCC(C)C + [H]; 421
C-H: [CH2]C(C)CCC(C)S + [H]; 425

## C=CC=NC[N+](=O)[O-]

C-N: [CH2]N=CC=C + O=[N+][O-]; 175
C-N: C=CC=[N] + [CH2][N+](=O)[O-]; 313
C-H: C=CC=N[CH][N+](=O)[O-] + [H]; 343
C-H: C=C[C]=NC[N+](=O)[O-] + [H]; 415
C-H: C=[C]C=NC[N+](=O)[O-] + [H]; 441
C-C: [CH]=C + [CH]=NC[N+](=O)[O-]; 444
C-H: [CH]=CC=NC[N+](=O)[O-] + [H]; 469

## OCc1ccncc1

C-O: [OH] + [CH2]c1ccncc1; 343
C-H: O[CH]c1ccncc1 + [H]; 346
C-C: [CH2]O + [c]1ccncc1; 412
O-H: [O]Cc1ccncc1 + [H]; 440
C-H: OCc1c[c]ncc1 + [H]; 449
C-H: OCc1[c]cncc1 + [H]; 473

## CNc1ncnc(S)n1

C-S: CNc1n[c]ncn1 + [SH]; 365
S-H: CNc1ncnc([S])n1 + [H]; 376
C-N: [CH3] + [NH]c1ncnc(S)n1; 388
C-H: [CH2]Nc1ncnc(S)n1 + [H]; 389
N-H: C[N]c1ncnc(S)n1 + [H]; 446
C-H: CNc1n[c]nc(S)n1 + [H]; 450
C-N: C[NH] + Sc1n[c]ncn1; 469

## C#CC1CCNCN1

C-H: C#C[C]1CCNCN1 + [H]; 337
C-H: C#CC1CCN[CH]N1 + [H]; 379
N-H: C#CC1CC[N]CN1 + [H]; 403
N-H: C#CC1CCNC[N]1 + [H]; 406
C-H: C#CC1[CH]CNCN1 + [H]; 423
C-C: [C]#C + [CH]1CCNCN1; 487
C-H: [C]#CC1CCNCN1 + [H]; 551

## CC(=NO)[Si](C)(C)C

N-O: CC(=[N])[Si](C)(C)C + [OH]; 245
O-H: CC(=N[O])[Si](C)(C)C + [H]; 346
C-H: [CH2]C(=NO)[Si](C)(C)C + [H]; 371
C-Si: CC(=NO)[Si](C)C + [CH3]; 383
C-Si: C[C]=NO + C[Si](C)C; 398
C-H: [CH2][Si](C)(C)C(C)=NO + [H]; 424